Calculated positions (Å) and forces (eV/Å, ±0.009), distorted molecules. Atoms in the order of the SMILES, hydrogens last

# O=CCOC(=O)OCO

Energy above the relaxed shape: 0.448 eV

15
positions, forces
O 1.275 0.070 -2.309 -0.025 0.021 -0.023
C 1.956 -0.649 -1.628 0.054 -0.010 0.008
C 1.427 -1.463 -0.474 -0.021 -0.015 0.022
O 0.031 -1.306 -0.310 -0.007 -0.024 -0.007
C -0.321 -0.130 0.213 0.095 0.033 0.003
O 0.445 0.702 0.633 -0.045 -0.012 -0.003
O -1.642 -0.047 0.222 -0.064 0.022 0.038
C -2.122 1.214 0.735 -0.205 -0.077 -0.053
O -1.863 1.368 2.078 -8.509 -1.667 -0.949
H 3.040 -0.766 -1.809 -0.017 -0.002 0.004
H 1.967 -1.184 0.432 0.001 0.000 -0.007
H 1.592 -2.521 -0.675 0.002 0.008 -0.004
H -1.673 2.001 0.131 0.020 0.022 0.027
H -3.195 1.164 0.598 0.042 0.005 -0.023
H -1.033 1.525 2.151 8.681 1.696 0.966

# CC(=O)c1ccc([C@H]2CO2)cc1

Energy above the relaxed shape: 1.211 eV

22
positions, forces
C -0.954 3.630 -0.407 2.678 -2.357 -2.672
C -1.404 2.433 0.397 -4.723 2.962 2.934
O -2.419 2.625 1.180 3.118 -0.719 -2.397
C -0.792 1.144 0.355 1.700 0.880 -1.470
C 0.321 0.951 -0.434 1.010 -1.725 -0.357
C 0.949 -0.329 -0.407 1.698 1.642 -2.221
C 0.515 -1.377 0.335 -1.223 0.529 1.332
C 1.154 -2.708 0.279 -0.729 1.040 2.277
C 1.321 -3.350 -0.951 2.182 -4.155 0.743
O 2.463 -2.765 -0.238 -0.283 -0.151 -0.639
C -0.565 -1.073 1.179 -1.291 -2.465 1.492
C -1.209 0.147 1.160 -0.087 -1.592 0.932
H 0.145 3.842 -0.220 -1.208 -0.182 -0.035
H -1.517 4.507 -0.244 -0.801 0.566 0.151
H -0.936 3.277 -1.560 -0.314 1.086 2.406
H 0.687 1.739 -1.078 0.150 -0.171 0.058
H 1.855 -0.533 -1.024 -0.771 0.492 0.376
H 1.005 -3.322 1.158 -0.112 -0.021 0.117
H 1.390 -4.469 -1.012 -0.216 1.143 0.295
H 1.110 -2.939 -1.842 -0.836 1.854 -2.813
H -0.998 -1.898 1.876 0.898 1.506 -1.246
H -2.020 0.387 1.789 -0.841 -0.163 0.735